**Reaction energies (calculated, isolated molecules, 298.15 K, ±3 kJ/mol)**

reaction: reaction enthalpy (kJ/mol) | Gibbs energy of reaction (kJ/mol)
C#CCCOCC=O + chlorine (ClCl) -> C#CCC(Cl)OCC=O + hydrogen chloride (Cl): -137.9 | -130.9